Proton affinities of O=C(O)c1csc([N+](=O)[O-])n1 (calculated, gas phase, 298.15 K, from a machine-learned potential, ±2 kJ/mol)

ion formed: atom; proton affinity (kJ/mol)
O=C(O)c1csc([N+](=O)[O-])[nH+]1: N; 832
O=[N+]([O-])c1nc(C(O)=[OH+])cs1: O; 804
O=C([OH2+])c1csc([N+](=O)[O-])n1: O; 720